**Bonds broken and formed, calculated (isolated molecules, 298.15 K, bond dissociation enthalpies in kJ/mol, from a machine-learned potential, ±2 kJ/mol)**

CC=C(C1CC1)C(F)(F)F + Cl → FC(F)(F)C(=CCCl)C1CC1 + [H][H]
Broken: C-H in CC=C(C1CC1)C(F)(F)F 364, Cl-H in Cl 431
Formed: C-Cl in FC(F)(F)C(=CCCl)C1CC1 287, H-H in [H][H] 435
ΔH = 795 - 722 = 73 kJ/mol